Enthalpies of isomers of C7H11NO, computed (gas phase, 298.15 K, from a machine-learned potential, ±0.008 eV)

| isomer | relative enthalpy (eV) |
| --- | --- |
| C=C(/C=C\CC)C(N)=O | 0.069 |
| C=C(/C=C/CC)C(N)=O | 0.000 |